**Conformers (calculated, gas phase, atoms numbered as in the SMILES, hydrogens last, ±0.004 eV)**

N#C[C@H](CS)CCl

conformer: shape, relative energy (eV)
1: C2-C3-C4-S5 -63°; C3-C4-S5-H11 67°; C2-C3-C6-Cl7 -175°, 0.000
2: C2-C3-C4-S5 64°; C3-C4-S5-H11 -65°; C2-C3-C6-Cl7 -173°, 0.028
3: C2-C3-C4-S5 178°; C3-C4-S5-H11 80°; C2-C3-C6-Cl7 69°, 0.034
4: C2-C3-C4-S5 -67°; C3-C4-S5-H11 -82°; C2-C3-C6-Cl7 -179°, 0.038
5: C2-C3-C4-S5 64°; C3-C4-S5-H11 -67°; C2-C3-C6-Cl7 64°, 0.064

13
N#C[C@H](CS)CCl conformer 1, 0.000 eV
N 1.0477 -1.9847 -1.5428
C 0.8068 -1.2355 -0.6954
C 0.4615 -0.2688 0.3529
C -1.0481 -0.3013 0.6211
S -2.0741 0.1928 -0.7834
C 0.9855 1.1019 -0.0658
Cl 0.7286 2.2863 1.2370
H 0.9753 -0.5734 1.2675
H -1.3399 -1.2920 0.9597
H -1.2746 0.4100 1.4122
H -1.7797 -0.8583 -1.5589
H 0.4589 1.4616 -0.9440
H 2.0522 1.0614 -0.2599

13
N#C[C@H](CS)CCl conformer 2, 0.028 eV
N 1.6783 0.9446 1.8724
C 0.8215 0.4967 1.2378
C -0.2455 -0.0473 0.3901
C 0.3617 -0.7470 -0.8275
S 1.3555 -2.1960 -0.4110
C -1.1740 1.1027 0.0007
Cl -2.5999 0.4890 -0.8676
H -0.8034 -0.7761 0.9793
H 0.9488 -0.0408 -1.4123
H -0.4465 -1.1183 -1.4540
H 2.3054 -1.5385 0.2654
H -0.6688 1.8067 -0.6551
H -1.5331 1.6242 0.8818

13
N#C[C@H](CS)CCl conformer 3, 0.034 eV
N -2.9491 0.5630 0.2128
C -1.8826 0.1336 0.0915
C -0.5252 -0.4111 -0.0336
C 0.2885 -0.0197 1.2062
S 1.9699 -0.6847 1.2095
C 0.1117 0.0092 -1.3518
Cl 0.4676 1.7536 -1.3943
H -0.6097 -1.5003 -0.0654
H -0.1953 -0.4223 2.0936
H 0.3242 1.0613 1.3066
H 2.4949 0.2357 0.3926
H 1.0532 -0.5144 -1.4812
H -0.5481 -0.2040 -2.1863

13
N#C[C@H](CS)CCl conformer 4, 0.038 eV
N 2.6839 1.1320 -0.2339
C 1.6684 0.7103 0.1234
C 0.3738 0.1854 0.5728
C 0.1692 -1.2530 0.0808
S -0.0059 -1.4247 -1.7123
C -0.7099 1.1569 0.1169
Cl -2.3159 0.6000 0.6479
H 0.3890 0.1665 1.6650
H 1.0352 -1.8510 0.3550
H -0.7030 -1.6775 0.5685
H -1.3060 -1.1121 -1.7619
H -0.7287 1.2259 -0.9665
H -0.5502 2.1413 0.5444

N#C[C@H](CS)c1ccc(C(F)(F)F)cc1

1: C2-C3-C4-S5 63°; C3-C4-S5-H19 -66°; C2-C3-C6-C7 -155°; C8-C9-C10-F11 -76°, 0.000
2: C2-C3-C4-S5 172°; C3-C4-S5-H19 69°; C2-C3-C6-C7 -138°; C8-C9-C10-F11 -82°, 0.007
3: C2-C3-C4-S5 -61°; C3-C4-S5-H19 71°; C2-C3-C6-C7 -157°; C8-C9-C10-F11 38°, 0.022
4: C2-C3-C4-S5 172°; C3-C4-S5-H19 -77°; C2-C3-C6-C7 42°; C8-C9-C10-F11 -79°, 0.054
5: C2-C3-C4-S5 60°; C3-C4-S5-H19 71°; C2-C3-C6-C7 -154°; C8-C9-C10-F11 -74°, 0.063

N#C[C@H](CS)c1ccc([N+](=O)[O-])cc1

1: C2-C3-C4-S5 64°; C3-C4-S5-H18 -67°; C2-C3-C6-C7 -154°; C8-C9-N10-O11 -179°, 0.000
2: C2-C3-C4-S5 172°; C3-C4-S5-H18 71°; C2-C3-C6-C7 -140°; C8-C9-N10-O11 2°, 0.008
3: C2-C3-C4-S5 -60°; C3-C4-S5-H18 69°; C2-C3-C6-C7 -153°; C8-C9-N10-O11 1°, 0.016
4: C2-C3-C4-S5 172°; C3-C4-S5-H18 -77°; C2-C3-C6-C7 -141°; C8-C9-N10-O11 -178°, 0.048
5: C2-C3-C4-S5 60°; C3-C4-S5-H18 71°; C2-C3-C6-C7 -155°; C8-C9-N10-O11 -180°, 0.062

N#C[C@H](C[N+](=O)[O-])C(=O)O

1: C2-C3-C4-N5 -64°; C3-C4-N5-O6 -11°; C2-C3-C8-O9 164°; C3-C8-O10-H14 -178°, 0.000
2: C2-C3-C4-N5 69°; C3-C4-N5-O6 32°; C2-C3-C8-O9 136°; C3-C8-O10-H14 -179°, 0.023
3: C2-C3-C4-N5 67°; C3-C4-N5-O6 27°; C2-C3-C8-O9 2°; C3-C8-O10-H14 179°, 0.083
4: C2-C3-C4-N5 173°; C3-C4-N5-O6 -79°; C2-C3-C8-O9 48°; C3-C8-O10-H14 -176°, 0.100

14
N#C[C@H](C[N+](=O)[O-])C(=O)O conformer 1, 0.000 eV
N 0.4337 -0.5035 2.7721
C 0.5492 -0.2212 1.6581
C 0.7064 0.2231 0.2731
C -0.3675 1.2124 -0.1415
N -1.7317 0.5921 -0.1209
O -1.8060 -0.6182 0.0136
O -2.6662 1.3581 -0.2589
C 0.8106 -0.9066 -0.7452
O 0.6550 -0.7204 -1.9197
O 1.1578 -2.0655 -0.1913
H 1.6591 0.7576 0.2115
H -0.4167 2.0707 0.5199
H -0.2077 1.5353 -1.1661
H 1.2242 -2.7140 -0.9047

14
N#C[C@H](C[N+](=O)[O-])C(=O)O conformer 2, 0.023 eV
N -1.4371 -2.1702 0.9199
C -0.8909 -1.1738 0.7119
C -0.1886 0.0697 0.3893
C 0.1969 0.1279 -1.0791
N -1.0140 0.2755 -1.9474
O -1.9592 0.9052 -1.4989
O -0.9444 -0.2111 -3.0603
C 1.0541 0.2548 1.2510
O 2.1152 0.6136 0.8223
O 0.7939 0.0083 2.5361
H -0.8630 0.8992 0.6123
H 0.7141 -0.7622 -1.4178
H 0.8133 1.0019 -1.2699
H 1.6097 0.1610 3.0307

14
N#C[C@H](C[N+](=O)[O-])C(=O)O conformer 3, 0.083 eV
N -1.9508 -2.0891 0.5640
C -1.2311 -1.3044 0.1171
C -0.2816 -0.3189 -0.3981
C 0.5890 0.2468 0.7187
N 1.4969 -0.8022 1.2882
O 1.8276 -1.7239 0.5617
O 1.8683 -0.6217 2.4327
C -1.0109 0.8106 -1.1138
O -2.1957 0.9242 -1.2134
O -0.1166 1.6721 -1.6322
H 0.3713 -0.8064 -1.1231
H 0.0090 0.6301 1.5516
H 1.2448 1.0222 0.3323
H -0.6201 2.3607 -2.0857

14
N#C[C@H](C[N+](=O)[O-])C(=O)O conformer 4, 0.100 eV
N -2.4688 -1.0277 -1.8207
C -1.6945 -0.6764 -1.0388
C -0.7234 -0.1862 -0.0621
C 0.0750 0.9599 -0.6950
N 0.9495 1.5569 0.3578
O 0.4179 2.3309 1.1371
O 2.1154 1.1982 0.3839
C 0.2314 -1.3080 0.3429
O 0.7849 -2.0293 -0.4338
O 0.3895 -1.3324 1.6709
H -1.2539 0.1857 0.8134
H 0.7186 0.5947 -1.4881
H -0.5914 1.7444 -1.0360
H 1.0497 -2.0106 1.8683